# Enthalpies of homolysis of CC1C(=O)OCC1CF, computed (gas phase, 298.15 K, ±0.5 kcal/mol)

bond: radicals formed | enthalpy of homolysis (kcal/mol)
C-C: methyl radical, [CH3] + O=C1[CH]C(CF)CO1 | 86.3
C-C: CC1[CH]COC1=O + [CH2]F | 90.8
C-H: C[C]1C(=O)OCC1CF + hydrogen atom, [H] | 91.7
C-H: CC1C(=O)O[CH]C1CF + hydrogen atom, [H] | 97.4
C-H: CC1[C](CF)COC1=O + hydrogen atom, [H] | 98.5
C-H: CC1C(=O)OCC1[CH]F + hydrogen atom, [H] | 99.3
C-H: [CH2]C1C(=O)OCC1CF + hydrogen atom, [H] | 102.7
C-F: [CH2]C1COC(=O)C1C + fluorine atom, [F] | 111.9